## Geometry (calculated, gas phase, Å, at the energy minimum)

30
C8H14BrF3N2S2
H -1.582 1.357 -2.447
C -0.510 1.347 -2.270
C -2.088 -0.878 2.339
H 0.052 2.107 2.216
H 1.720 0.526 1.824
H 2.983 0.588 -0.259
F -1.690 -1.068 -3.224
C -0.196 0.033 1.044
H -2.266 -1.549 3.175
C 1.462 -0.104 -1.591
C 1.334 0.013 0.949
H -2.536 -1.316 1.451
H -0.288 2.071 -1.492
H -0.699 0.339 3.863
H 0.203 -1.035 3.937
F 0.229 -0.644 -4.107
N -0.647 -0.753 2.178
S -0.732 1.814 1.167
C 1.896 0.617 -0.326
Br 2.028 -1.806 1.159
H -2.565 0.090 2.537
H 1.602 1.668 -0.359
H 0.006 1.643 -3.183
N -0.035 -0.242 3.357
F 0.021 -2.270 -2.719
S -1.019 -0.686 -0.417
C -0.046 -0.044 -1.841
H 1.779 -1.144 -1.535
H 1.958 0.349 -2.451
C -0.376 -1.024 -2.973

Structure: CN(N)[C@]1(S)S[C@](C)(C(F)(F)F)CC[C@@H]1Br